**Computed electron affinities of radicals (isolated molecules, 298.15 K, ±0.5 kcal/mol)**

radical: anion; electron affinity (kcal/mol)
- CSCN(C)C(=O)[CH]F: CSCN(C)C(=O)[CH-]F; 41.9